Deprotonation enthalpies (calculated, isolated molecules, 298.15 K, machine-learned potential, ±0.02 eV):

**CC(CCS)C(=O)O**

ion formed: atom; deprotonation enthalpy (eV)
- CC(CCS)C(=O)[O-]: O; 14.624
- CC(CC[S-])C(=O)O: S; 15.093
- C[C-](CCS)C(=O)O: C; 15.744

**OCc1coc(Br)n1**

- [O-]Cc1coc(Br)n1: O; 15.812

**NC(=S)CCC(=O)O**

- NC(=S)CCC(=O)[O-]: O; 14.184
- [NH-]C(=S)CCC(=O)O: N; 14.227
- NC(=S)C[CH-]C(=O)O: C; 15.168